Computed enthalpies of isomers (isolated molecules, 298.15 K)

**C5H11N3O2 (±0.8 kJ/mol)**

isomer: ΔH relative to the lowest isomer listed (kJ/mol)
NC/C=N\OC(=O)CCN: 6.0
NC/C=N/OC(=O)CCN: 0.0

**C11H16O4S (±1.1 kJ/mol)**

Cc1ccc(C[C@@H](O)[C@@H](O)S(C)(=O)=O)cc1: 0.3
Cc1ccc(C[C@@H](O)[C@H](O)S(C)(=O)=O)cc1: 0.0

**C3H5BrF3NO (±1.7 kJ/mol)**

NC[C@@H](Br)OC(F)(F)F: 39.8
N[C@@H](Br)COC(F)(F)F: 20.9
N[C@@](O)(CBr)C(F)(F)F: 10.5
N[C@@](O)(Br)CC(F)(F)F: 0.0

**C12H17F3N4O (±1.3 kJ/mol)**

NN[C@@H]1CC[C@H](Oc2cccnn2)CC[C@H]1C(F)(F)F: 3.8
NN[C@@H]1CC[C@@H](Oc2cccnn2)CC[C@H]1C(F)(F)F: 3.1
NN[C@@H]1CC[C@@H](Oc2cccnn2)CC[C@@H]1C(F)(F)F: 1.4
NN[C@@H]1CC[C@H](Oc2cccnn2)CC[C@@H]1C(F)(F)F: 0.0

**C6H10BFO3 (±0.9 kJ/mol)**

C=C[C@@H](CF)O/C=C/B(O)O: 4.6
C=C[C@@H](CF)O/C=C\B(O)O: 0.0

**C7H10F3P (±0.9 kJ/mol)**

CP(C)/C=C/C=C\C(F)(F)F: 16.6
CP(C)/C=C\C=C/C(F)(F)F: 12.6
CP(C)/C=C\C=C\C(F)(F)F: 3.4
CP(C)/C=C/C=C/C(F)(F)F: 0.0

**C4H7NO2 (±0.7 kJ/mol)**

C[C@@H]1N[C@@H]1C(=O)O: 6.7
C[C@@H]1N[C@H]1C(=O)O: 0.0

**C10H9N5 (±3 kJ/mol)**

c1cc(Cc2nnc[nH]2)c2n[nH]cc2c1: 18.1
c1cc(Cc2nc[nH]n2)c2c[nH]nc2c1: 11.3
Nc1ccc(/N=C/c2ccncn2)nc1: 0.0